# Electron affinities of radicals (calculated, isolated molecules, 298.15 K, machine-learned potential, ±0.6 kcal/mol)

radical: anion | electron affinity (kcal/mol)
- CCC([N]C(=O)c1ccccc1)N(C)C: CCC([N-]C(=O)c1ccccc1)N(C)C | 69.9
- CCC([N]C(=O)c1ccccc1)OC: CCC([N-]C(=O)c1ccccc1)OC | 72.1
- CCC([N]C(=O)c1ccccc1)OC(C)=O: CCC([N-]C(=O)c1ccccc1)OC(C)=O | 76.0
- [CH2]C(=O)OC(CC)NC(=O)c1ccccc1: [CH2-]C(=O)OC(CC)NC(=O)c1ccccc1 | 55.0
- CN(C)[C](C#N)NC(=O)c1ccccc1: CN(C)[C-](C#N)NC(=O)c1ccccc1 | 37.3
- CN(C)C(C#N)[N]C(=O)c1ccccc1: CN(C)C(C#N)[N-]C(=O)c1ccccc1 | 84.3
- CN(C)[C](C=O)NC(=O)c1ccccc1: CN(C)[C-](C=O)NC(=O)c1ccccc1 | 42.7
- CN(C)C(C=O)[N]C(=O)c1ccccc1: CN(C)C(C=O)[N-]C(=O)c1ccccc1 | 77.1